Geometry, calculated (gas phase, Å, at the energy minimum)

COC(Cc1ccc([N+](=O)[O-])cc1)(OC)B(O)O, C10H14BNO6:

32
C10H14BNO6
O 0.02 0.95 -1.71
H 1.89 -1.01 -0.87
C -0.83 -1.05 -0.55
C 0.24 -1.09 0.51
O 2.86 -1.15 4.68
H -1.97 2.08 -2.87
C 0.86 -1.15 2.86
C -0.11 -1.14 1.86
O 4.39 -1.10 3.16
H -3.51 1.23 -3.09
H -0.44 0.28 -3.62
H -2.54 1.77 1.68
C -2.73 1.47 -2.38
H -0.56 -1.67 -1.40
O -2.19 0.24 -1.93
H 3.63 -1.04 0.90
H -1.77 -1.42 -0.14
C 1.60 -1.05 0.17
C 2.19 -1.11 2.48
H 1.18 0.96 -3.36
O -2.45 1.12 0.98
C 0.40 0.33 -2.93
H 0.80 -0.67 -2.78
H -1.16 -1.17 2.14
C 2.58 -1.06 1.15
H 0.07 2.50 -0.29
C -1.10 0.38 -1.05
H 0.60 -1.19 3.90
H -3.15 2.04 -1.55
N 3.23 -1.12 3.52
O -0.62 2.47 0.38
B -1.40 1.39 0.17

Rotational constants (GHz): 0.912, 0.219, 0.201

C[Si](C)(C)[C@H]([C@H]1CCCCC[C@H]1Cl)n1ccnc1, C14H25ClN2Si:

43
C14H25ClN2Si
H -0.82 1.94 -0.35
H -0.71 1.69 1.38
H 3.11 0.34 -0.71
H -3.18 -2.52 0.81
H -0.10 -2.94 2.12
Cl 1.68 0.48 2.69
N 0.66 -4.14 0.52
C 0.52 0.39 0.20
H 3.95 0.26 0.83
H 1.25 -4.51 -1.50
H -1.52 -0.91 -2.74
C 2.05 2.98 -0.29
H -4.00 -2.25 -0.72
C -3.03 -2.25 -0.23
H -3.00 0.04 -2.64
C 3.22 2.21 0.33
H 1.97 -1.00 0.93
H -3.34 0.50 1.56
C 1.83 0.08 0.93
C 0.46 -2.51 -1.02
N 0.03 -2.03 0.20
H -4.35 0.56 0.12
H 0.78 0.33 -0.87
C -0.11 1.76 0.47
H -2.42 -3.03 -0.70
C 0.81 2.97 0.59
C 0.17 -3.06 1.08
H -1.45 0.81 -2.32
H 0.20 3.86 0.37
H -0.72 -0.70 1.56
H 3.34 2.56 1.36
H 1.82 2.58 -1.29
C -2.02 -0.11 -2.18
C -0.52 -0.71 0.48
C -3.33 0.68 0.48
H 1.13 3.08 1.63
H 2.37 4.01 -0.45
Si -2.23 -0.57 -0.38
C 3.08 0.70 0.33
H 4.14 2.46 -0.19
H 0.47 -1.90 -1.90
C 0.85 -3.81 -0.79
H -3.03 1.71 0.31

Rotational constants (GHz): 0.448, 0.283, 0.220